# Computed molecules in contact (gas phase, best geometry found, against the relaxed molecules far apart, machine-learned potential, ±0.004 eV)

{"pair": "FCCO[SiH3] with ammonia (N)", "energy_gained_on_contact_ev": 0.183}
{"pair": "COCC(N)=O with water (O)", "energy_gained_on_contact_ev": 0.438}
{"pair": "O=C=NCCF with ethylene (C=C)", "energy_gained_on_contact_ev": 0.119}
{"pair": "hydrogen fluoride (F) with hydrogen peroxide (OO)", "energy_gained_on_contact_ev": 0.325}
{"pair": "hydrogen chloride (Cl) with fluorobenzene (Fc1ccccc1)", "energy_gained_on_contact_ev": 0.148}
{"pair": "dimethyl ether (COC) with neopentane (CC(C)(C)C)", "energy_gained_on_contact_ev": 0.109}
{"pair": "pyrrole (c1cc[nH]c1) with acrolein (C=CC=O)", "energy_gained_on_contact_ev": 0.271}
{"pair": "C[S@@](=O)C=O with hydrogen cyanide (C#N)", "energy_gained_on_contact_ev": 0.284}
{"pair": "C=C(O)C[SiH3] with acetylene (C#C)", "energy_gained_on_contact_ev": 0.160}
{"pair": "ammonia (N) with chloroform (ClC(Cl)Cl)", "energy_gained_on_contact_ev": 0.231}
{"pair": "butane (CCCC) with nitrogen (N#N)", "energy_gained_on_contact_ev": 0.043}
{"pair": "C[C@@](O)(F)C#N with formaldehyde (C=O)", "energy_gained_on_contact_ev": 0.416}